Computed acidities (isolated molecules, 298.15 K, ±2 kJ/mol):

**CCS(=O)(=O)NCC(=O)OC**

ion formed	atom	deprotonation enthalpy (kJ/mol)
CCS(=O)(=O)[N-]CC(=O)OC	N	1438
CCS(=O)(=O)N[CH-]C(=O)OC	C	1466
C[CH-]S(=O)(=O)NCC(=O)OC	C	1536

**CC(C)COC(=O)NCC=O**

ion formed	atom	deprotonation enthalpy (kJ/mol)
CC(C)COC(=O)[N-]CC=O	N	1469
CC(C)COC(=O)N[CH-]C=O	C	1471

**O=[N+]([O-])c1ccc2c(C3CC3)c[nH]c2c1**

ion formed	atom	deprotonation enthalpy (kJ/mol)
O=[N+]([O-])c1ccc2c(C3CC3)c[n-]c2c1	N	1401

**CC(=O)OC(N)C(=O)NCS(C)(=O)=O**

ion formed	atom	deprotonation enthalpy (kJ/mol)
CC(=O)OC(N)C(=O)[N-]CS(C)(=O)=O	N	1409
[CH2-]C(=O)OC(N)C(=O)NCS(C)(=O)=O	C	1461
CC(=O)O[C-](N)C(=O)NCS(C)(=O)=O	C	1490
[CH2-]S(=O)(=O)CNC(=O)C(N)OC(C)=O	C	1497
CC(=O)OC(N)C(=O)N[CH-]S(C)(=O)=O	C	1497